## Tautomers, calculated (gas phase, 298.15 K, ±1.7 kJ/mol)

{"tautomer_a": "CC(C)(C)C1COC(O)=C1[SiH3]", "tautomer_b": "CC(C)(C)C1COC(=O)C1[SiH3]", "delta_h_a_to_b_kj_per_mol": -78, "delta_g_a_to_b_kj_per_mol": -78}
{"tautomer_a": "OCC(O)=C(O)OCF", "tautomer_b": "O=C(OCF)C(O)CO", "delta_h_a_to_b_kj_per_mol": -98, "delta_g_a_to_b_kj_per_mol": -98}
{"tautomer_a": "OC=C(O)C(O)OCF", "tautomer_b": "O=C(OCF)C(O)CO", "delta_h_a_to_b_kj_per_mol": -82, "delta_g_a_to_b_kj_per_mol": -81}
{"tautomer_a": "O=C(CO)C(O)OCF", "tautomer_b": "O=C(OCF)C(O)CO", "delta_h_a_to_b_kj_per_mol": -50, "delta_g_a_to_b_kj_per_mol": -49}
{"tautomer_a": "O=CC(O)C(O)OCF", "tautomer_b": "O=C(OCF)C(O)CO", "delta_h_a_to_b_kj_per_mol": -55, "delta_g_a_to_b_kj_per_mol": -56}